Molecules in contact, computed (gas phase, best geometry found, against the relaxed molecules far apart, ±0.004 eV)

pair: interaction energy (eV); closest contact
C1O[C@@H]1N1CC1 with ethane (CC): -0.032; H···H 2.55 Å
hydrogen sulfide (S) with acetylene (C#C): -0.070; H···C 2.70 Å
CC(C)CC#N with ethane (CC): -0.091; H···H 2.47 Å
CC[C@@H](C)N=O with furan (c1ccoc1): -0.121; O···H 2.55 Å
N#C[C@@H](O)S with acetylene (C#C): -0.176; H···C 2.36 Å
[SiH3]CCCCl with acetaldehyde (CC=O): -0.196; H···O 2.50 Å
BCCO with chloroform (ClC(Cl)Cl): -0.232; O···H 2.29 Å
C=C/C=C/S with acetic acid (CC(=O)O): -0.232; C···H 2.42 Å
COCC(N)=S with chlorobenzene (Clc1ccccc1): -0.258; H···Cl 2.97 Å
N#C[C@@H](F)Cl with ethanol (CCO): -0.260; H···O 2.19 Å
C/C=C/C(=O)O with pyrrole (c1cc[nH]c1): -0.343; O···H 2.06 Å
C=CC(C)(O)O with 2-pyridone (O=c1cccc[nH]1): -0.640; H···O 1.75 Å